**Computed electron affinities of radicals (gas phase, 298.15 K, from a machine-learned potential, ±1.9 kJ/mol)**

radical                anion                   electron affinity (kJ/mol)
[C]#CC=CCS(C)(=O)=O    [C-]#CC=CCS(C)(=O)=O    362
C#CC=C[CH]S(C)(=O)=O   C#CC=C[CH-]S(C)(=O)=O   227
C#CC=CCS([CH2])(=O)=O  C#CC=CCS([CH2-])(=O)=O  231
[NH]C(CO)CC=O          [NH-]C(CO)CC=O          171
NC(C[O])CC=O           NC(C[O-])CC=O           233
NC([CH]C=O)CO          NC([CH-]C=O)CO          228